**Computed geometry (gas phase, Å, at the energy minimum)**

**O=C[C@H]1CCC=C1B(O)O, C6H9BO3**

19
O=C[C@H]1CCC=C1B(O)O
H 0.1015 -2.7109 -0.2597
C -0.0395 0.5513 0.3230
C -0.1206 -1.8627 0.3884
H 0.6472 -1.2812 -2.0993
H 1.5135 0.8051 1.7669
H -0.3391 3.8552 0.6867
O -0.0790 2.9764 0.9712
C -0.6502 -0.6509 -0.3957
H -0.8841 -2.1851 1.0938
O -0.6629 0.1299 -2.6625
B -0.4406 2.0379 0.0502
H -1.7403 -0.5958 -0.4104
O -1.1321 2.4282 -1.0522
H -1.2434 1.7254 -1.7057
C 1.1141 -1.3564 1.1577
C -0.1902 -0.6128 -1.8297
C 0.9199 0.1340 1.1611
H 2.0491 -1.6140 0.6539
H 1.1766 -1.7737 2.1624

Rotational constants (GHz): 1.734, 1.231, 0.778

**O=C[C@H]1CCC=C1Oc1ccccc1, C12H12O2**

26
O=C[C@H]1CCC=C1Oc1ccccc1
H 0.3678 -3.2292 0.3200
O 2.0399 -3.2096 1.4323
O -0.9427 -0.7903 -0.1152
H 2.8057 0.0798 1.7219
H 0.4461 -0.7100 -2.3286
C -0.2882 0.0791 -2.2495
C -1.4093 2.0244 -3.1308
C 0.8591 0.5126 0.9144
H -0.6551 -1.9632 2.2485
H -2.9413 2.8682 -1.8858
H 0.5659 -0.5113 3.6559
C -2.0356 1.1564 -0.9691
H 1.9353 -1.5519 3.2491
C 0.9508 -2.7792 1.1425
H -2.6359 1.1874 -0.0714
C 1.1833 -0.8825 2.8398
C -0.4575 1.0177 -3.2610
C -2.1981 2.0904 -1.9874
H 0.8836 1.3622 0.2496
C -1.0814 0.1619 -1.1147
C 0.2873 -1.6014 1.8271
H 0.1536 0.9612 -4.1503
H 1.8742 1.1949 2.7057
H -1.5374 2.7520 -3.9190
C 0.0320 -0.5295 0.8013
C 1.7979 0.3099 2.0745

Rotational constants (GHz): 1.652, 0.379, 0.356